Geometry and vibrations (calculated, gas phase, Å, at the energy minimum)

CC[C@@H](Br)CCCl, C5H10BrCl

17
CC[C@@H](Br)CCCl C5H10BrCl
H -1.5305 0.9237 -0.8770
H 1.1536 0.2472 0.3953
Cl 1.2165 3.0146 0.4099
C -0.0646 2.4536 -0.7076
Br 0.8715 -0.4561 -1.9490
H 0.0042 -3.2285 1.2002
C 0.2431 -0.0194 -0.1377
C -0.4132 -1.2355 0.4866
H 0.8850 -2.7958 -0.2654
C 0.5198 -2.4184 0.6872
H 0.4048 2.3251 -1.6777
H -1.2745 -1.5243 -0.1193
H 1.3819 -2.1330 1.2900
C -0.6955 1.1692 -0.2163
H -0.8017 -0.9106 1.4565
H -0.7971 3.2527 -0.7596
H -1.1034 1.3355 0.7839

Vibrational wavenumbers, cm⁻¹: 43, 80, 127, 186, 195, 231, 315, 337, 433, 484, 552, 692, 791, 842, 926, 964, 1015, 1059, 1094, 1129, 1135, 1173, 1229, 1261, 1310, 1322, 1350, 1386, 1412, 1422, 1465, 1484, 1492, 1506, 1514, 3022, 3032, 3044, 3070, 3079, 3102, 3110, 3119, 3134, 3164
Zero-point energy: 3.895 eV
Entropy at 298.15 K (vibrations below 60 cm^-1 counted as 60): 400.1 J/(mol K)
Rotational constants (GHz): 1.842, 0.810, 0.652

O[C@@H]1CCC[C@@H]1O, C5H10O2

17
O[C@@H]1CCC[C@@H]1O C5H10O2
O -1.0573 0.6496 1.8938
H 1.5446 1.4610 0.6816
H -0.4755 0.2357 -2.1625
H -0.1222 -1.4684 -1.8942
C -1.0415 -0.4664 -0.2219
C -0.5063 0.7070 0.5864
H 1.9285 -0.9357 -0.8069
H -0.8080 1.6367 0.0917
C 1.2681 -0.0755 -0.8817
C 1.0090 0.5269 0.5160
H -1.1413 -1.4955 1.4022
H -2.0942 -0.3370 -0.4862
H 1.3020 -0.1762 1.2945
C -0.1204 -0.4866 -1.4266
H -0.5753 1.2548 2.4590
H 1.7477 0.6419 -1.5449
O -0.8578 -1.6722 0.4997

Vibrational wavenumbers, cm⁻¹: 39, 164, 212, 263, 360, 388, 443, 552, 640, 715, 774, 879, 885, 906, 965, 1006, 1038, 1066, 1110, 1130, 1200, 1216, 1226, 1249, 1284, 1298, 1330, 1344, 1370, 1395, 1416, 1434, 1485, 1493, 1519, 3010, 3039, 3060, 3062, 3077, 3104, 3118, 3132, 3798, 3856
Zero-point energy: 4.095 eV
Entropy at 298.15 K (vibrations below 60 cm^-1 counted as 60): 348.3 J/(mol K)
Rotational constants (GHz): 3.775, 2.684, 1.983

CCOCCc1c(NC(=O)[C@@H]2C[C@@H]2CN)c(Cl)cc2ccccc12, C19H23ClN2O2

47
CCOCCc1c(NC(=O)[C@@H]2C[C@@H]2CN)c(Cl)cc2ccccc12 C19H23ClN2O2
H 2.1123 0.3343 -0.5778
O 0.9862 2.2624 2.0837
H -2.2176 4.1719 0.4565
H -0.9983 2.3626 -0.5417
C -0.5260 2.8009 0.3243
C -2.4758 -0.8226 -1.3239
Cl -2.8430 0.5465 0.9394
H -0.3118 4.0582 2.8496
C 2.4947 -2.7350 1.8401
C -0.4499 -0.0825 -0.2025
H -0.1005 4.6746 -0.7921
H -3.3989 -2.1855 -3.4239
H 2.2749 -0.5697 -2.0681
N -2.2968 3.2659 3.0535
H -1.9615 2.3132 2.9746
C 0.2622 1.8790 1.1776
C -0.0335 4.2236 0.1858
C -0.1585 -2.7717 -4.2463
H 2.1456 -1.6290 3.6455
C -1.2807 3.9630 0.9557
H 2.1713 -2.7114 -0.7481
C -1.5663 -2.8054 -4.3271
H -3.5545 -0.8717 -1.3691
H 3.5873 -2.6634 1.8764
C 0.3344 -0.6894 -1.1684
H 2.2835 -3.3762 3.8751
H 2.2358 -3.7011 1.3932
H -2.0470 -3.3381 -5.1349
H 0.8512 4.4548 0.7617
H 1.5449 -2.0924 -3.1877
C -0.2821 -1.4150 -2.2321
H 0.8136 -2.6903 3.1729
C 2.4513 -1.7507 -0.2995
N 0.1615 0.5347 0.9101
H -1.6473 5.1934 2.6320
C 0.4660 -2.0961 -3.2284
H -2.3677 3.4591 4.0439
C 1.8971 -2.5987 3.2183
C -1.6984 -1.4640 -2.3141
C 1.8347 -0.5960 -1.0723
H 0.4334 -3.2834 -4.9919
C -2.3181 -2.1649 -3.3779
C -1.8667 -0.1691 -0.2905
H 0.8517 -0.0317 1.3873
O 1.9819 -1.6914 1.0312
H 3.5443 -1.6713 -0.3140
C -1.3187 4.1696 2.4439

Vibrational wavenumbers, cm⁻¹: 27, 30, 38, 46, 58, 64, 70, 85, 94, 105, 126, 145, 158, 195, 204, 227, 236, 252, 254, 284, 292, 315, 319, 352, 369, 392, 409, 434, 440, 478, 488, 507, 527, 556, 591, 606, 618, 643, 693, 718, 731, 757, 767, 774, 792, 813, 826, 852, 854, 863, 871, 875, 883, 897, 937, 952, 967, 972, 982, 997, 1003, 1015, 1046, 1070, 1077, 1087, 1100, 1104, 1118, 1136, 1150, 1168, 1174, 1180, 1183, 1191, 1212, 1220, 1238, 1247, 1270, 1276, 1289, 1299, 1307, 1334, 1355, 1368, 1388, 1389, 1399, 1408, 1414, 1445, 1454, 1457, 1460, 1468, 1494, 1495, 1498, 1501, 1509, 1510, 1519, 1538, 1545, 1614, 1629, 1659, 1665, 1726, 2984, 2994, 3024, 3030, 3038, 3050, 3070, 3078, 3114, 3132, 3134, 3144, 3164, 3178, 3188, 3193, 3199, 3203, 3212, 3242, 3492, 3528, 3578
Zero-point energy: 10.674 eV
Entropy at 298.15 K (vibrations below 60 cm^-1 counted as 60): 677.0 J/(mol K)
Rotational constants (GHz): 0.282, 0.163, 0.128

NC(=O)[C@@H]1CC[C@@H](S)[C@@H](C(N)=O)C1, C8H14N2O2S

27
NC(=O)[C@@H]1CC[C@@H](S)[C@@H](C(N)=O)C1 C8H14N2O2S
C 2.0503 -0.1103 0.3079
C 0.5166 -0.8023 -1.5820
C -1.0360 0.4314 0.6016
H 0.4043 1.3387 -1.6030
S 1.9246 -0.9555 -2.7234
C 0.9250 -1.0365 -0.1196
C -2.2671 0.4524 1.4859
H 3.3166 -1.7036 0.5902
H -0.9854 -1.6999 0.6176
H -0.3770 1.2641 0.8523
O -3.0689 -0.4637 1.5104
N -2.4255 1.5741 2.2356
C -1.4637 0.5640 -0.8620
H -2.1672 -0.2413 -1.0887
H -1.7612 2.3219 2.2057
H -3.2448 1.6583 2.8087
N 3.1626 -0.7322 0.7803
H -0.1274 -1.6395 -1.8650
H 3.9601 -0.1545 0.9798
C -0.2577 0.4934 -1.7930
H 1.2845 -2.0643 -0.0411
H 2.5002 0.2073 -2.3897
H -1.9928 1.5064 -1.0131
C -0.2875 -0.8829 0.8107
H -0.5760 0.5448 -2.8340
O 1.9589 1.1065 0.2782
H 0.0345 -0.9767 1.8498

Vibrational wavenumbers, cm⁻¹: 23, 28, 73, 107, 148, 152, 169, 205, 254, 261, 270, 283, 336, 346, 361, 420, 452, 506, 514, 585, 597, 634, 680, 746, 757, 788, 803, 819, 898, 912, 938, 947, 989, 1030, 1055, 1088, 1095, 1104, 1131, 1134, 1204, 1232, 1251, 1263, 1290, 1308, 1315, 1333, 1340, 1377, 1383, 1390, 1436, 1454, 1488, 1492, 1504, 1626, 1631, 1749, 1760, 2690, 3032, 3036, 3039, 3055, 3056, 3066, 3083, 3093, 3110, 3597, 3609, 3736, 3754
Zero-point energy: 6.101 eV
Entropy at 298.15 K (vibrations below 60 cm^-1 counted as 60): 489.5 J/(mol K)
Rotational constants (GHz): 1.200, 0.444, 0.382

NC(=O)[C@@H]1CC[C@@H](S)[C@H](C(N)=O)C1, C8H14N2O2S

27
NC(=O)[C@@H]1CC[C@@H](S)[C@H](C(N)=O)C1 C8H14N2O2S
H -0.2474 -1.9391 1.4606
C 0.2524 0.8232 -0.3557
C -0.1438 -1.9910 0.3717
C 1.2252 -1.4665 -0.0441
H -3.4418 2.6876 -0.3167
H 0.3437 1.8797 -0.0953
H -1.2289 0.4063 1.1596
H -1.2170 -1.2853 -1.3579
H -0.2475 -3.0392 0.0919
H 2.0113 -2.0451 0.4443
H 1.3226 0.1417 1.3808
C 1.3764 0.0168 0.2937
C -1.2611 -1.1806 -0.2738
H 0.3473 0.7458 -1.4402
N 3.5709 0.9860 0.7341
C -1.1232 0.2979 0.0749
H 1.3607 -1.5817 -1.1211
C -2.1967 1.1138 -0.6225
H -3.6071 -1.2371 -0.6194
O 3.0006 0.5083 -1.3954
H 4.4790 1.2991 0.4430
N -2.6924 2.1588 0.0923
H 3.3483 0.9560 1.7092
H -2.5519 2.2132 1.0825
O -2.5442 0.8843 -1.7658
C 2.7148 0.5197 -0.2137
S -2.8503 -1.8725 0.2829

Vibrational wavenumbers, cm⁻¹: 19, 36, 66, 97, 133, 142, 156, 197, 248, 259, 270, 277, 301, 327, 359, 423, 453, 480, 514, 567, 591, 635, 641, 745, 763, 785, 815, 859, 872, 903, 923, 974, 1014, 1035, 1057, 1084, 1091, 1110, 1116, 1150, 1170, 1218, 1243, 1270, 1278, 1304, 1316, 1329, 1362, 1364, 1378, 1383, 1429, 1438, 1493, 1497, 1507, 1626, 1629, 1762, 1767, 2703, 3011, 3016, 3020, 3042, 3042, 3081, 3089, 3095, 3100, 3601, 3608, 3740, 3753
Zero-point energy: 6.085 eV
Entropy at 298.15 K (vibrations below 60 cm^-1 counted as 60): 496.4 J/(mol K)
Rotational constants (GHz): 1.096, 0.429, 0.350

NC(=O)[C@@H]1CC[C@H](S)[C@H](C(N)=O)C1, C8H14N2O2S

27
NC(=O)[C@@H]1CC[C@H](S)[C@H](C(N)=O)C1 C8H14N2O2S
C -0.0775 0.3123 -1.7743
H -0.3919 0.1546 -2.8079
H 1.8233 -2.7959 -2.9496
H -1.9848 1.1129 -1.2029
H -1.7388 0.0653 1.0804
C -0.5851 1.6690 0.3063
O -0.7625 1.7094 3.0957
H 0.4160 -0.1211 4.2589
O 0.5660 -3.2321 -0.8668
C -0.6843 0.3697 1.1124
H 1.3457 -1.1390 -3.0939
C -0.2141 -0.9767 -0.9703
C 0.5749 -2.1776 -1.4754
N 0.2034 -0.3137 3.2971
H -1.2618 -1.2952 -1.0078
H 0.5957 -1.1252 2.8623
N 1.2690 -2.0224 -2.6308
H 0.9456 2.8773 1.6406
H -0.0044 -1.6929 1.0217
C 0.1512 -0.7493 0.4995
H 0.9689 0.6325 -1.7891
H -1.2701 2.3978 0.7301
S 1.0815 2.4195 0.3913
C -0.9341 1.4136 -1.1559
H -0.8348 2.3385 -1.7233
C -0.4088 0.6610 2.5837
H 1.2118 -0.4922 0.5681

Vibrational wavenumbers, cm⁻¹: 27, 40, 75, 114, 136, 184, 196, 213, 252, 274, 280, 296, 325, 371, 395, 444, 462, 487, 528, 570, 583, 607, 620, 706, 718, 750, 812, 846, 877, 926, 936, 956, 977, 1034, 1078, 1092, 1094, 1106, 1117, 1157, 1190, 1226, 1243, 1268, 1304, 1315, 1332, 1336, 1352, 1379, 1381, 1388, 1401, 1409, 1489, 1498, 1511, 1626, 1629, 1747, 1754, 2708, 2997, 3014, 3021, 3028, 3038, 3072, 3094, 3101, 3118, 3611, 3613, 3751, 3755
Zero-point energy: 6.097 eV
Entropy at 298.15 K (vibrations below 60 cm^-1 counted as 60): 485.6 J/(mol K)
Rotational constants (GHz): 1.049, 0.486, 0.384